## Dissociation curves, calculated (isolated molecules, molecules kept rigid in the shapes that they have in contact, zero with the same shapes far apart, ±0.4 kJ/mol)

### C=C=CCl and N, Cl···N

distance (Å): interaction energy (kJ/mol)
3.11: -8.3
3.31: -13.6
3.51: -14.9
3.71: -14.1
3.91: -12.5
4.21: -9.8
4.51: -7.4
5.01: -4.6
5.51: -2.8
6.51: -1.2
7.51: -0.6
9.51: -0.2

### CC1=CC1 and CC(N)=O, C···H

2.08: -8.1
2.28: -17.9
2.48: -20.1
2.68: -18.9
2.88: -16.4
3.18: -12.4
3.48: -9.2
3.98: -5.5
4.48: -3.4
5.48: -1.5
6.48: -0.8
8.48: -0.3

### O=C(O)/C=C/Br and S, H···S

1.99: -11.1
2.19: -22.0
2.39: -24.5
2.59: -23.1
2.79: -20.2
3.09: -15.4
3.39: -11.4
3.89: -6.8
4.39: -4.1
5.39: -1.7
6.39: -0.7
8.39: -0.2

### c1cn[nH]c1 and CCO, N···H

1.65: -12.1
1.85: -34.4
2.05: -39.2
2.25: -36.6
2.45: -31.6
2.75: -23.6
3.05: -17.1
3.55: -10.1
4.05: -6.2
5.05: -2.8
6.05: -1.4
8.05: -0.5

### CNC and Cc1ccccc1, C···C

3.16: -8.7
3.36: -17.2
3.56: -19.2
3.76: -18.1
3.96: -15.8
4.26: -12.1
4.56: -9.0
5.06: -5.4
5.56: -3.3
6.56: -1.4
7.56: -0.7
9.56: -0.2

### ClC(Cl)Cl and CSSC, H···S

2.18: -9.5
2.38: -18.5
2.58: -20.5
2.78: -19.3
2.98: -16.9
3.28: -12.8
3.58: -9.4
4.08: -5.3
4.58: -3.0
5.58: -1.0
6.58: -0.3
8.58: 0.0